Proton affinities of CC(=O)c1cc([Si](C)(C)C)[nH]n1, calculated (isolated molecules, 298.15 K, machine-learned potential, ±0.5 kcal/mol)

{"ion_formed": "CC(=O)c1cc([Si](C)(C)C)[nH][nH+]1", "atom": "N", "proton_affinity_kcal_per_mol": 219.4}